Bond dissociation enthalpies, calculated (gas phase, 298.15 K, from a machine-learned potential, ±2 kJ/mol):

CCCC(C)(C)[N+](=O)[O-]

bond: radicals formed | bond dissociation enthalpy (kJ/mol)
- C-C: [CH3] + [CH2]CC(C)(C)[N+](=O)[O-] | 375.1
- C-C: [CH2]C + [CH2]C(C)(C)[N+](=O)[O-] | 376.9
- C-C: [CH2]CC + C[C](C)[N+](=O)[O-] | 349.9
- C-C: CCC[C](C)[N+](=O)[O-] + [CH3] | 353.1
- C-H: [CH2]CCC(C)(C)[N+](=O)[O-] + [H] | 426.2
- C-H: C[CH]CC(C)(C)[N+](=O)[O-] + [H] | 411.7
- C-H: CC[CH]C(C)(C)[N+](=O)[O-] + [H] | 418.1
- C-H: [CH2]C(C)(CCC)[N+](=O)[O-] + [H] | 431.3
- C-N: CCC[C](C)C + O=[N+][O-] | 262.4

CCCC(C)(C)c1ccccc1

- C-C: [CH3] + [CH2]CC(C)(C)c1ccccc1 | 372.1
- C-C: [CH2]C + [CH2]C(C)(C)c1ccccc1 | 371.8
- C-C: [CH2]CC + C[C](C)c1ccccc1 | 313.9
- C-C: CCC[C](C)c1ccccc1 + [CH3] | 316.4
- C-C: CCC[C](C)C + [c]1ccccc1 | 411.7
- C-H: [CH2]CCC(C)(C)c1ccccc1 + [H] | 423.9
- C-H: C[CH]CC(C)(C)c1ccccc1 + [H] | 410.6
- C-H: CC[CH]C(C)(C)c1ccccc1 + [H] | 413.4
- C-H: [CH2]C(C)(CCC)c1ccccc1 + [H] | 427.1
- C-H: CCCC(C)(C)c1[c]cccc1 + [H] | 465.3
- C-H: CCCC(C)(C)c1c[c]ccc1 + [H] | 469.8
- C-H: CCCC(C)(C)c1cc[c]cc1 + [H] | 472.5